Effects of one substituent (calculated, isolated molecules, 298.15 K, machine-learned potential, ±2 kJ/mol)

**Bond dissociation enthalpy**

substituent: molecule | product | bond dissociation enthalpy (kJ/mol)
trifluoromethoxy: N#CCC(C=O)COC(F)(F)F | N#CCC([CH]OC(F)(F)F)C=O + [H] | 416
phenyl: N#CCC(C=O)Cc1ccccc1 | N#CCC([CH]c1ccccc1)C=O + [H] | 376
H: CC(C=O)CC#N | [CH2]C(C=O)CC#N + [H] | 429
4-(trifluoromethyl)phenyl: N#CCC(C=O)Cc1ccc(C(F)(F)F)cc1 | N#CCC([CH]c1ccc(C(F)(F)F)cc1)C=O + [H] | 374
cyclopropyl: N#CCC(C=O)CC1CC1 | N#CCC([CH]C1CC1)C=O + [H] | 407
trimethylsilyl: C[Si](C)(C)CC(C=O)CC#N | C[Si](C)(C)[CH]C(C=O)CC#N + [H] | 405
dihydroxyboryl: N#CCC(C=O)CB(O)O | N#CCC([CH]B(O)O)C=O + [H] | 400

**Deprotonation enthalpy**

substituent: molecule | product | deprotonation enthalpy (kJ/mol)
carbamoyl: CN(CC(N)=O)[N+](=O)[O-] | CN([CH-]C(N)=O)[N+](=O)[O-] | 1483
nitro: CN(C[N+](=O)[O-])[N+](=O)[O-] | CN([CH-][N+](=O)[O-])[N+](=O)[O-] | 1427
methylsulfonyl: CN(CS(C)(=O)=O)[N+](=O)[O-] | CN([CH-]S(C)(=O)=O)[N+](=O)[O-] | 1457
formyl: CN(CC=O)[N+](=O)[O-] | CN([CH-]C=O)[N+](=O)[O-] | 1431
methylsulfinyl: CN(CS(C)=O)[N+](=O)[O-] | CN([CH-]S(C)=O)[N+](=O)[O-] | 1495
acetyl: CC(=O)CN(C)[N+](=O)[O-] | CC(=O)[CH-]N(C)[N+](=O)[O-] | 1447
carboxy: CN(CC(=O)O)[N+](=O)[O-] | CN([CH-]C(=O)O)[N+](=O)[O-] | 1459
methoxycarbonyl: COC(=O)CN(C)[N+](=O)[O-] | COC(=O)[CH-]N(C)[N+](=O)[O-] | 1473
cyano: CN(CC#N)[N+](=O)[O-] | CN([CH-]C#N)[N+](=O)[O-] | 1464

**Proton affinity**

substituent: molecule | product | proton affinity (kJ/mol)
acetyl: C=CCC(C=C)OC(=O)CC(C)=O | C=CCC(C=C)OC(=[OH+])CC(C)=O | 898
2-thienyl: C=CCC(C=C)OC(=O)Cc1cccs1 | C=CCC(C=C)OC(=[OH+])Cc1cccs1 | 874
H: C=CCC(C=C)OC(C)=O | C=CCC(C=C)OC(C)=[OH+] | 852
methylthio: C=CCC(C=C)OC(=O)CSC | C=CCC(C=C)OC(=[OH+])CSC | 870
methoxy: C=CCC(C=C)OC(=O)COC | C=CCC(C=C)OC(=[OH+])COC | 876
phenyl: C=CCC(C=C)OC(=O)Cc1ccccc1 | C=CCC(C=C)OC(=[OH+])Cc1ccccc1 | 880